Geometry, calculated (isolated molecules, Å, at the energy minimum)

40
C12H22N2O3S
C 2.089 -1.128 0.384
H 1.125 -1.309 -0.086
O -0.023 3.293 -1.025
C -1.529 1.201 -0.559
H -1.992 -0.655 -4.314
H -3.442 -0.165 0.789
H 3.347 0.023 3.373
H 0.238 0.304 -2.845
C -2.554 0.210 -1.129
H -3.191 -1.642 -0.158
H -2.551 0.828 -3.635
H -1.410 -0.816 1.806
C 3.376 -0.309 2.334
C 0.650 1.199 -2.388
H -3.452 0.746 -1.428
H 1.237 -1.320 3.737
O -1.476 -1.693 -2.137
H 3.998 -1.203 2.280
C 1.965 -0.609 1.818
C 1.179 0.684 1.899
H 1.315 0.947 -1.568
H 1.558 1.400 2.620
C -2.768 -0.675 0.101
H -0.210 2.147 1.374
H 3.848 0.473 1.740
N -2.383 -0.160 -3.531
H 2.635 -0.409 -0.230
H 2.007 -2.563 2.744
O -1.570 2.544 -2.805
H -2.066 1.984 0.003
S -0.637 2.222 -1.753
H 2.651 -2.063 0.381
C -1.375 -0.800 0.717
C 0.114 1.122 1.214
H -0.875 -1.697 0.360
N -0.651 0.410 0.269
C 1.353 -1.689 2.718
H 0.378 -2.010 2.358
C -2.063 -0.638 -2.302
H 1.155 1.817 -3.127
SMILES: CC(C)(C)/C=C\N1CC[C@H](C(N)=O)[C@@H]1S(C)(=O)=O

25
C9H13NOS
O 0.508 0.945 -2.914
C -2.258 2.429 -1.264
H 2.736 -0.744 0.606
H 0.864 -0.221 -0.996
H -2.938 2.601 -0.445
C -0.300 -0.824 2.246
H -1.328 -1.089 1.998
H -0.287 0.202 2.617
H 2.111 0.400 1.798
C -0.576 1.671 -2.576
C 2.055 -0.632 1.450
H 0.725 1.185 -3.822
C -1.189 1.568 -1.284
C 0.622 -0.992 1.045
S -2.403 3.242 -2.748
C 0.231 -0.124 -0.121
H 2.398 -1.286 2.253
C -0.802 0.726 -0.158
H 0.924 -3.112 1.385
H -0.419 -2.745 0.292
H 0.028 -1.477 3.056
H -1.438 0.828 0.713
N -1.099 2.502 -3.439
H 1.247 -2.602 -0.276
C 0.590 -2.453 0.582
SMILES: CC(C)(C)/C=C/c1csnc1O

24
C8H13N3
H -4.848 0.108 1.148
H -3.222 -2.155 0.932
H 0.806 -0.381 -2.380
H 1.781 -0.042 1.804
N -3.070 1.093 0.644
C 2.745 0.506 -0.686
C 0.467 1.273 -0.219
H 3.416 -0.349 -0.772
H -1.211 2.498 0.073
N -1.857 0.596 0.392
H 1.525 -1.745 -1.519
H 0.985 2.204 -0.425
C -2.991 -1.115 0.798
C -0.821 1.493 0.068
N -1.762 -0.726 0.472
H 0.438 -1.087 1.315
C 0.839 -0.902 -1.423
C 1.410 -0.704 1.021
H -0.151 -1.288 -1.199
H 2.101 -1.544 0.932
C 1.335 0.036 -0.318
C -3.805 0.018 0.905
H 2.744 1.035 -1.640
H 3.145 1.176 0.076
SMILES: CC(C)(C)/C=C\n1nccn1

48
C15H25N5O2S
H -3.404 1.414 1.007
H 3.722 -1.275 1.454
H 1.674 -2.608 0.291
H -2.949 1.641 -1.504
H -1.223 4.817 -0.496
H -0.655 -1.345 3.066
O -1.416 -0.037 0.744
H -4.130 3.027 0.974
H 0.170 -3.655 -2.980
H -0.086 2.686 -0.400
H 2.203 -3.618 4.787
C 0.788 -3.188 -2.216
C 1.632 -1.161 -1.143
C 2.279 -3.286 -2.590
H -2.017 3.021 -2.105
C -0.901 0.742 -0.032
H -0.954 -1.534 -0.782
C -2.180 2.948 0.063
C 1.508 -1.665 2.559
H -0.607 0.961 -2.118
N 1.358 -1.652 0.197
H -2.830 2.660 2.112
C 1.297 0.319 -1.251
H -0.503 2.354 1.290
N 2.425 -2.434 3.142
H -1.521 4.650 1.238
H 0.580 -3.682 -1.265
N -0.680 -1.104 -1.664
H 0.800 -1.272 -3.090
H 2.741 -4.201 -2.229
C -3.196 2.478 1.101
C 0.563 -1.702 -2.111
H -3.651 3.256 -1.485
C 0.300 -1.802 3.256
N 1.759 -2.989 4.143
N 0.488 -2.648 4.268
C -2.727 2.697 -1.341
H 1.705 0.704 -2.183
C -1.928 4.443 0.247
C 1.827 -0.882 1.323
C -0.828 2.223 0.255
C -0.283 0.273 -1.334
O 3.185 -0.499 1.269
S 3.170 -1.833 -1.858
H -2.860 5.000 0.141
H 1.277 0.056 1.360
H 2.404 -3.237 -3.669
H 1.678 0.935 -0.441
SMILES: CC(C)(C)CC(=O)[C@H]1C[C@]2(N[C@H](O)c3cn[nH]n3)SCC[C@H]2N1

48
C15H25N5O2S
C -1.742 3.392 -1.473
N -0.264 3.772 -2.885
C -0.507 2.936 -0.992
N 0.419 3.190 -1.914
H 1.576 -4.047 -1.979
H 0.099 -0.509 3.231
C 2.360 -2.138 -1.311
H 0.974 0.109 1.814
H -3.882 1.762 3.712
C -3.569 0.544 1.909
H 2.310 -3.075 -3.254
O -0.442 -1.284 -0.997
H 1.539 -0.290 -2.112
N -1.560 3.921 -2.682
H 0.176 4.070 -3.736
H -1.170 0.583 -0.101
H -0.232 -2.420 1.930
H 1.504 -3.179 0.378
H 4.358 -2.713 -1.910
H -0.149 3.001 1.112
N -1.962 -1.397 1.253
C -0.150 2.268 0.302
H 3.690 -3.711 -0.616
O 1.161 1.710 0.213
H -3.698 0.815 0.864
C 2.505 -0.714 -1.845
H -2.713 3.353 -1.017
H -2.275 -0.602 3.133
H -4.453 0.003 2.243
C 3.750 -2.693 -1.004
H 4.265 -2.077 -0.265
H 2.122 -1.600 0.773
C -3.348 1.814 2.766
H -2.180 -1.210 0.279
H 2.971 -0.068 -1.098
C -1.135 0.715 1.950
C 1.571 -2.151 0.003
C -2.305 -0.261 2.094
H 1.539 1.986 -0.629
N -1.167 1.307 0.611
S -1.548 1.966 3.179
C 0.162 -1.615 0.004
H 0.711 -2.649 -2.632
C -0.497 -1.517 1.376
H 3.139 -0.715 -2.733
C 0.019 -0.260 2.174
H -3.663 2.710 2.238
C 1.691 -3.029 -2.357
SMILES: CC(C)(C)CC(=O)[C@H]1C[C@]2(N[C@@H](O)c3cn[nH]n3)SCC[C@H]2N1

48
C15H25N5O2S
H 1.548 -3.941 2.706
C 0.454 -0.036 -1.387
H -0.768 -3.873 3.653
N -3.106 3.841 -0.176
C 3.508 1.990 -2.001
H 4.356 1.592 -2.552
H -1.764 -2.590 0.333
O -1.083 -0.360 1.474
H -4.820 4.875 -0.552
H 3.351 0.197 -0.827
H -0.621 -0.090 -1.564
C -2.361 3.145 -1.034
H -0.186 -2.789 -0.454
H -1.502 -5.040 0.869
H -1.407 1.410 -0.264
H -0.975 -2.171 3.220
S 2.000 1.709 -2.984
H 1.616 -1.212 0.034
H 0.152 -5.083 0.247
C -2.958 3.219 -2.299
H 0.942 -0.672 -2.120
C -0.378 -1.042 0.758
C -1.132 2.423 -0.571
C 0.834 -0.451 0.072
H -2.644 2.791 -3.232
C 1.838 1.623 -0.269
C -0.686 -2.490 0.471
C 1.238 -3.232 1.937
N -4.093 4.295 -0.929
N -0.207 2.330 -1.657
C 3.262 1.277 -0.684
H 1.434 -2.227 2.314
H 3.655 3.058 -1.852
H 1.865 -3.397 1.059
C -0.456 -4.870 1.128
H 0.532 1.183 1.221
H -0.180 -5.579 1.909
H -2.137 -3.368 2.656
C -0.240 -3.437 1.609
O -0.571 3.094 0.559
H 1.787 2.656 0.072
N 1.317 0.736 0.758
H 0.116 3.253 -1.923
N -4.061 3.962 -2.206
C 0.935 1.426 -1.524
H -1.299 3.485 1.054
C -1.080 -3.192 2.860
H 3.974 1.574 0.086
SMILES: CC(C)(C)CC(=O)[C@H]1C[C@]2(N[C@@H](O)c3cn[nH]n3)SCC[C@@H]2N1